Enthalpies of homolysis, computed (isolated molecules, 298.15 K, some bonds left out, machine-learned potential, ±2 kJ/mol)

**CS(=O)(=O)c1cccc(S(=O)(=O)NCS)c1**

bond: radicals formed | enthalpy of homolysis (kJ/mol)
C-S: methyl radical ([CH3]) + O=[S](=O)c1cccc(S(=O)(=O)NCS)c1 | 304.5
C-S: C[S](=O)=O + O=S(=O)(NCS)c1c[c]ccc1 | 341.9
C-S: CS(=O)(=O)c1c[c]ccc1 + O=[S](=O)NCS | 354.8
N-S: CS(=O)(=O)c1cccc([S](=O)=O)c1 + [NH]CS | 308.2
C-N: CS(=O)(=O)c1cccc(S([NH])(=O)=O)c1 + [CH2]S | 348.6
C-S: [CH2]NS(=O)(=O)c1cccc(S(C)(=O)=O)c1 + sulfanyl radical ([SH]) | 290.1
C-H: [CH2]S(=O)(=O)c1cccc(S(=O)(=O)NCS)c1 + hydrogen atom ([H]) | 437.2
C-H: CS(=O)(=O)c1[c]ccc(S(=O)(=O)NCS)c1 + hydrogen atom ([H]) | 481.7
C-H: CS(=O)(=O)c1c[c]cc(S(=O)(=O)NCS)c1 + hydrogen atom ([H]) | 475.7
C-H: CS(=O)(=O)c1cc[c]c(S(=O)(=O)NCS)c1 + hydrogen atom ([H]) | 480.9
N-H: CS(=O)(=O)c1cccc(S(=O)(=O)[N]CS)c1 + hydrogen atom ([H]) | 422.3
C-H: CS(=O)(=O)c1cccc(S(=O)(=O)N[CH]S)c1 + hydrogen atom ([H]) | 386.0
S-H: CS(=O)(=O)c1cccc(S(=O)(=O)NC[S])c1 + hydrogen atom ([H]) | 367.4
C-H: CS(=O)(=O)c1[c]c(S(=O)(=O)NCS)ccc1 + hydrogen atom ([H]) | 481.9

**CN(C)CC(=O)c1cccc(C(N)=O)c1**

C-N: methyl radical ([CH3]) + C[N]CC(=O)c1cccc(C(N)=O)c1 | 329.8
C-N: C[N]C + [CH2]C(=O)c1cccc(C(N)=O)c1 | 305.9
C-C: [CH2]N(C)C + NC(=O)c1cccc([C]=O)c1 | 316.5
C-C: CN(C)C[C]=O + NC(=O)c1c[c]ccc1 | 405.5
C-C: CN(C)CC(=O)c1c[c]ccc1 + N[C]=O | 422.9
C-N: CN(C)CC(=O)c1cccc([C]=O)c1 + amino radical ([NH2]) | 412.8
C-H: [CH2]N(C)CC(=O)c1cccc(C(N)=O)c1 + hydrogen atom ([H]) | 388.9
C-H: CN(C)[CH]C(=O)c1cccc(C(N)=O)c1 + hydrogen atom ([H]) | 321.1
C-H: CN(C)CC(=O)c1[c]ccc(C(N)=O)c1 + hydrogen atom ([H]) | 468.7
C-H: CN(C)CC(=O)c1c[c]cc(C(N)=O)c1 + hydrogen atom ([H]) | 472.3
C-H: CN(C)CC(=O)c1cc[c]c(C(N)=O)c1 + hydrogen atom ([H]) | 466.2
N-H: CN(C)CC(=O)c1cccc(C([NH])=O)c1 + hydrogen atom ([H]) | 464.1
C-H: CN(C)CC(=O)c1[c]c(C(N)=O)ccc1 + hydrogen atom ([H]) | 455.0

**Cc1ccc(C=C=CCN)cc1**

C-C: methyl radical ([CH3]) + NCC=C=Cc1cc[c]cc1 | 433.3
C-C: Cc1cc[c]cc1 + [CH]=C=CCN | 402.3
C-C: [CH]=C=Cc1ccc(C)cc1 + [CH2]N | 278.9
C-N: [CH2]C=C=Cc1ccc(C)cc1 + amino radical ([NH2]) | 308.5
C-H: [CH2]c1ccc(C=C=CCN)cc1 + hydrogen atom ([H]) | 368.9
C-H: Cc1[c]cc(C=C=CCN)cc1 + hydrogen atom ([H]) | 469.9
C-H: Cc1c[c]c(C=C=CCN)cc1 + hydrogen atom ([H]) | 473.1
C-H: Cc1ccc([C]=C=CCN)cc1 + hydrogen atom ([H]) | 362.5
C-H: Cc1ccc(C=C=[C]CN)cc1 + hydrogen atom ([H]) | 346.7
C-H: Cc1ccc(C=C=C[CH]N)cc1 + hydrogen atom ([H]) | 330.3
N-H: Cc1ccc(C=C=CC[NH])cc1 + hydrogen atom ([H]) | 423.1

**COC(CC=O)=NC[N+](=O)[O-]**

C-O: methyl radical ([CH3]) + [O]C(CC=O)=NC[N+](=O)[O-] | 319.8
C-O: methoxy radical (C[O]) + O=CC[C]=NC[N+](=O)[O-] | 417.1
C-C: CO[C]=NC[N+](=O)[O-] + [CH2]C=O | 367.0
C-C: [CH2]C(=NC[N+](=O)[O-])OC + formyl radical ([CH]=O) | 321.4
C-N: COC(=[N])CC=O + [CH2][N+](=O)[O-] | 343.4
C-H: [CH2]OC(CC=O)=NC[N+](=O)[O-] + hydrogen atom ([H]) | 419.0
C-H: COC([CH]C=O)=NC[N+](=O)[O-] + hydrogen atom ([H]) | 387.6
C-H: COC(C[C]=O)=NC[N+](=O)[O-] + hydrogen atom ([H]) | 376.1
C-H: COC(CC=O)=N[CH][N+](=O)[O-] + hydrogen atom ([H]) | 364.2
C-N: [CH2]N=C(CC=O)OC + O=[N+][O-] | 212.3

**O=C(OCO)C(O)O**

C-O: O=[C]C(O)O + [O]CO | 415.2
C-O: [CH2]OC(=O)C(O)O + hydroxyl radical ([OH]) | 418.4
C-C: O=[C]OCO + O[CH]O | 377.5
C-O: O=C([CH]O)OCO + hydroxyl radical ([OH]) | 348.6
C-H: O=C(O[CH]O)C(O)O + hydrogen atom ([H]) | 412.5
O-H: [O]COC(=O)C(O)O + hydrogen atom ([H]) | 447.9
C-H: O=C(OCO)[C](O)O + hydrogen atom ([H]) | 345.4
O-H: [O]C(O)C(=O)OCO + hydrogen atom ([H]) | 445.3

**CC(=O)OCC=CCC(N)=O**

C-C: methyl radical ([CH3]) + NC(=O)CC=CCO[C]=O | 396.6
C-O: acetyl radical (C[C]=O) + NC(=O)CC=CC[O] | 429.1
C-O: CC([O])=O + [CH2]C=CCC(N)=O | 318.3
C-C: [CH2]OC(C)=O + [CH]=CCC(N)=O | 432.5
C-C: [CH]=CCOC(C)=O + [CH2]C(N)=O | 422.1
C-C: [CH2]C=CCOC(C)=O + N[C]=O | 315.3
C-N: CC(=O)OCC=CC[C]=O + amino radical ([NH2]) | 425.4
C-H: [CH2]C(=O)OCC=CCC(N)=O + hydrogen atom ([H]) | 412.6
C-H: CC(=O)O[CH]C=CCC(N)=O + hydrogen atom ([H]) | 364.9
C-H: CC(=O)OC[C]=CCC(N)=O + hydrogen atom ([H]) | 458.4
C-H: CC(=O)OCC=[C]CC(N)=O + hydrogen atom ([H]) | 455.1
C-H: CC(=O)OCC=C[CH]C(N)=O + hydrogen atom ([H]) | 354.9
N-H: CC(=O)OCC=CCC([NH])=O + hydrogen atom ([H]) | 477.3

**OCC1CN1Cl**

C-O: hydroxyl radical ([OH]) + [CH2]C1CN1Cl | 389.1
Cl-N: OCC1C[N]1 + chlorine atom ([Cl]) | 238.8
O-H: [O]CC1CN1Cl + hydrogen atom ([H]) | 449.8
C-H: O[CH]C1CN1Cl + hydrogen atom ([H]) | 389.2

**O=C(O)CNC(=O)NCC(F)(F)F**

C-O: O=[C]CNC(=O)NCC(F)(F)F + hydroxyl radical ([OH]) | 465.0
C-C: O=[C]O + [CH2]NC(=O)NCC(F)(F)F | 363.6
C-N: [CH2]C(=O)O + [NH]C(=O)NCC(F)(F)F | 368.2
C-N: [NH]CC(=O)O + O=[C]NCC(F)(F)F | 401.5
C-N: O=[C]NCC(=O)O + [NH]CC(F)(F)F | 401.0
C-N: [NH]C(=O)NCC(=O)O + [CH2]C(F)(F)F | 388.1
C-C: [CH2]NC(=O)NCC(=O)O + F[C](F)F | 390.5
C-F: O=C(O)CNC(=O)NC[C](F)F + fluorine atom ([F]) | 534.7
O-H: [O]C(=O)CNC(=O)NCC(F)(F)F + hydrogen atom ([H]) | 466.1
C-H: O=C(O)[CH]NC(=O)NCC(F)(F)F + hydrogen atom ([H]) | 349.7
N-H: O=C(O)C[N]C(=O)NCC(F)(F)F + hydrogen atom ([H]) | 439.3
N-H: O=C(O)CNC(=O)[N]CC(F)(F)F + hydrogen atom ([H]) | 433.2
C-H: O=C(O)CNC(=O)N[CH]C(F)(F)F + hydrogen atom ([H]) | 399.2